Electron affinities of radicals, calculated (gas phase, 298.15 K, machine-learned potential, ±0.02 eV)

{"radical": "N#C[CH]Nc1cccc(C2CC2)c1", "anion": "N#C[CH-]Nc1cccc(C2CC2)c1", "electron_affinity_ev": 1.420}
{"radical": "N#CC[N]c1cccc(C2CC2)c1", "anion": "N#CC[N-]c1cccc(C2CC2)c1", "electron_affinity_ev": 2.233}